Computed geometry and vibrations (gas phase, Å, at the energy minimum)

**C[S@](=O)[C@](N)(O)CC(F)(F)F, C4H8F3NO2S**

19
C4H8F3NO2S
H 1.2409 -1.6738 1.6353
S 0.7976 -0.0114 -1.4578
H -0.6198 0.9160 -3.0555
C -0.7467 0.7251 -1.9927
O 0.9264 -1.2815 -2.2411
C 0.2120 -0.7350 0.1752
N 1.4368 -1.1700 0.7792
H -1.5552 0.0156 -1.8307
H -0.8822 -0.3843 1.9593
C -0.5713 0.1920 1.0871
F 1.0905 1.1563 2.4822
O -0.6783 -1.7517 -0.1837
F 0.7062 2.1167 0.5900
C 0.1415 1.4214 1.5896
H -0.9104 1.6625 -1.4656
H 1.9240 -1.8018 0.1535
H -1.4759 0.5173 0.5800
F -0.7396 2.2400 2.1831
H -0.2965 -2.1533 -0.9877

Vibrational wavenumbers, cm⁻¹: 43, 80, 102, 153, 204, 238, 260, 275, 297, 313, 318, 346, 395, 397, 478, 526, 544, 586, 619, 645, 697, 710, 847, 870, 924, 952, 965, 979, 1059, 1086, 1106, 1188, 1235, 1261, 1293, 1329, 1332, 1419, 1460, 1462, 1472, 1483, 1667, 3049, 3079, 3144, 3159, 3163, 3491, 3565, 3579
Zero-point energy: 85.6 kcal/mol
Entropy at 298.15 K (vibrations below 60 cm^-1 counted as 60): 443.3 J/(mol K)
Rotational constants (GHz): 1.630, 0.682, 0.613

**C[S@](=O)[C@@](N)(O)CC(F)(F)F, C4H8F3NO2S**

19
C4H8F3NO2S
H -1.7114 0.9050 0.8033
N 0.2902 -0.7294 1.2914
C -0.8188 1.1949 0.2512
O 1.2734 0.2706 -0.5920
H 1.0424 0.3537 -1.5368
H -0.1880 -3.2331 -1.7815
O -0.5359 -0.4867 -2.4287
H 1.0918 -1.3385 1.2012
F 0.2498 2.0367 2.1954
H 0.4690 -0.0921 2.0546
C 0.0849 -0.0245 0.0713
H 1.1795 -2.2935 -1.1277
H -0.0279 -3.0486 -0.0159
F 0.8058 2.9247 0.3140
C 0.1389 -2.5755 -0.9803
F -1.1319 3.3198 1.1543
C -0.2057 2.3703 0.9726
S -0.8842 -1.1105 -1.1144
H -1.1217 1.5567 -0.7319

Vibrational wavenumbers, cm⁻¹: 26, 75, 123, 132, 206, 224, 255, 270, 297, 310, 318, 350, 359, 411, 497, 525, 547, 560, 616, 631, 710, 776, 832, 855, 908, 949, 953, 967, 1066, 1086, 1123, 1190, 1234, 1288, 1322, 1325, 1342, 1414, 1443, 1468, 1472, 1476, 1676, 3050, 3073, 3134, 3159, 3166, 3530, 3574, 3613
Zero-point energy: 85.6 kcal/mol
Entropy at 298.15 K (vibrations below 60 cm^-1 counted as 60): 445.2 J/(mol K)
Rotational constants (GHz): 1.932, 0.564, 0.527